# Bond dissociation enthalpies, computed (gas phase, 298.15 K, some bonds left out, from a machine-learned potential, ±0.6 kcal/mol)

## C#CCOC(=O)NCC(F)(F)F

bond: radicals formed, bond dissociation enthalpy (kcal/mol)
- C-H: [C]#CCOC(=O)NCC(F)(F)F + [H], 133.6
- C-F: C#CCOC(=O)NC[C](F)F + [F], 127.8
- C-C: [C]#C + [CH2]OC(=O)NCC(F)(F)F, 121.2
- N-H: C#CCOC(=O)[N]CC(F)(F)F + [H], 109.8
- C-N: C#CCO[C]=O + [NH]CC(F)(F)F, 102.7
- C-O: C#CC[O] + O=[C]NCC(F)(F)F, 100.4
- C-N: C#CCOC([NH])=O + [CH2]C(F)(F)F, 97.6
- C-H: C#CCOC(=O)N[CH]C(F)(F)F + [H], 95.2
- C-C: C#CCOC(=O)N[CH2] + F[C](F)F, 93.0
- C-H: C#C[CH]OC(=O)NCC(F)(F)F + [H], 87.4
- C-O: C#C[CH2] + [O]C(=O)NCC(F)(F)F, 75.9

## COc1ccc(-n2cccc2)cc1

- C-H: COc1ccc(-n2[c]ccc2)cc1 + [H], 120.0
- C-H: COc1ccc(-n2c[c]cc2)cc1 + [H], 119.3
- C-H: COc1c[c]c(-n2cccc2)cc1 + [H], 113.7
- C-O: C[O] + [c]1ccc(-n2cccc2)cc1, 101.9
- C-H: [CH2]Oc1ccc(-n2cccc2)cc1 + [H], 97.7
- C-N: COc1cc[c]cc1 + C1=C[N]C=C1, 95.4
- C-O: [CH3] + [O]c1ccc(-n2cccc2)cc1, 62.2